Computed tautomers (isolated molecules, 298.15 K, ±0.4 kcal/mol)

tautomer A: tautomer B; ΔH (A to B) (kcal/mol); ΔG (A to B) (kcal/mol)
C=CNC(=O)NC#CC: CC#CNC(=O)N=CC; 2.6; 2.6
C=CNC(=O)NC#CC: C=CN=C(O)NC#CC; 18.3; 18.5
C=CNC(=O)NC#CC: C=CNC(O)=NC#CC; 10.1; 10.6
NC(=O)C1COO1: NC(O)=C1COO1; 28.2; 27.5
NC(=O)C1COO1: N=C(O)C1COO1; 13.4; 13.3